Geometry and vibrations, computed (gas phase, Å, at the energy minimum)

**Cc1ccc(-c2ccnc(Br)n2)cc1, C11H9BrN2**

23
Cc1ccc(-c2ccnc(Br)n2)cc1
H 2.528 -1.466 0.171
N -0.423 -2.265 -1.220
C -0.815 2.309 0.845
H 2.038 0.607 0.162
H -2.791 1.517 0.580
H 3.046 -3.716 -0.761
N 1.164 -4.017 -1.533
C 2.065 -3.275 -0.879
C 0.544 2.024 0.722
C -0.026 -3.449 -1.647
C 0.491 -1.524 -0.573
H -2.022 -0.677 -0.257
C -1.285 3.653 1.321
H 1.273 2.779 0.987
C 0.056 -0.200 -0.091
C -1.307 0.083 0.022
C 1.780 -2.021 -0.372
H -1.538 4.293 0.476
Br -1.335 -4.472 -2.546
C -1.731 1.318 0.488
H -2.176 3.557 1.940
C 0.977 0.787 0.262
H -0.515 4.156 1.902

Vibrational wavenumbers, cm⁻¹: 15, 33, 65, 88, 147, 165, 220, 294, 307, 336, 351, 411, 434, 465, 507, 574, 644, 652, 693, 728, 783, 787, 832, 839, 852, 870, 971, 997, 1000, 1005, 1010, 1038, 1064, 1086, 1116, 1141, 1204, 1206, 1210, 1246, 1310, 1336, 1341, 1374, 1418, 1436, 1461, 1496, 1500, 1552, 1580, 1613, 1625, 1663, 3041, 3108, 3131, 3176, 3177, 3187, 3196, 3213, 3229
Zero-point energy: 109.4 kcal/mol
Entropy at 298.15 K (vibrations below 60 cm^-1 counted as 60): 468.8 J/(mol K)
Rotational constants (GHz): 1.301, 0.222, 0.191

**Cc1ccc(-c2nccc(C(=O)O)n2)cc1, C12H10N2O2**

26
Cc1ccc(-c2nccc(C(=O)O)n2)cc1
H -3.673 -1.146 0.473
C 2.565 -0.325 -2.872
N 0.334 -0.821 -2.183
H -3.208 -0.002 3.955
H -1.076 0.960 3.136
C -2.714 -0.694 0.688
C -1.260 0.486 2.181
C -3.609 -0.011 2.944
C -2.509 -0.081 1.925
H -4.196 0.898 2.812
H -1.876 -1.214 -1.220
H 1.064 -1.359 -4.024
N 1.790 0.335 -0.715
C 0.608 -0.219 -1.018
H -4.286 -0.858 2.848
C -1.709 -0.737 -0.267
C -0.248 0.447 1.233
H 3.194 1.288 0.323
C 1.306 -0.868 -3.090
O 4.078 1.444 -0.051
C 2.746 0.276 -1.640
O 5.004 0.926 -2.015
C -0.463 -0.166 -0.003
C 4.063 0.909 -1.272
H 0.713 0.887 1.449
H 3.361 -0.356 -3.598

Vibrational wavenumbers, cm⁻¹: 6, 22, 53, 90, 92, 155, 172, 206, 283, 304, 330, 374, 411, 430, 449, 478, 558, 578, 597, 646, 663, 718, 732, 736, 781, 808, 814, 852, 859, 874, 888, 980, 999, 1010, 1011, 1014, 1038, 1064, 1093, 1108, 1132, 1172, 1200, 1212, 1244, 1289, 1314, 1334, 1349, 1413, 1418, 1422, 1442, 1477, 1497, 1501, 1557, 1606, 1618, 1634, 1662, 1841, 3040, 3108, 3132, 3178, 3178, 3183, 3217, 3219, 3238, 3620
Zero-point energy: 125.4 kcal/mol
Entropy at 298.15 K (vibrations below 60 cm^-1 counted as 60): 487.2 J/(mol K)
Rotational constants (GHz): 1.340, 0.268, 0.224

**Cc1ccc(-c2nccc(CC(=O)O)n2)cc1, C13H12N2O2**

29
Cc1ccc(-c2nccc(CC(=O)O)n2)cc1
C 0.157 0.720 -4.142
H 3.210 -0.805 1.438
H 3.481 -2.389 3.325
H -1.515 2.026 -4.150
C -1.343 1.306 -2.136
C 2.145 -0.806 1.625
C 1.289 -0.225 0.700
H -4.151 1.159 -0.301
N -0.513 0.764 -1.240
H 1.691 0.231 -0.192
C -0.089 -0.217 0.923
C -0.589 -0.800 2.089
O 0.959 0.003 -3.353
H -0.118 2.614 -3.257
C 2.584 -1.998 3.802
H -0.128 -1.839 3.900
H 2.101 -2.808 4.345
C -3.115 1.059 -0.597
N -2.296 0.523 0.304
H -3.373 1.902 -2.568
C 0.274 -1.382 3.005
H 0.718 0.184 -2.419
H -1.655 -0.795 2.261
O 0.175 0.616 -5.337
H 2.896 -1.250 4.532
C -2.691 1.473 -1.850
C -1.015 0.388 -0.055
C 1.653 -1.393 2.791
C -0.744 1.737 -3.443

Vibrational wavenumbers, cm⁻¹: 9, 31, 42, 62, 79, 91, 147, 173, 232, 279, 306, 329, 362, 383, 412, 433, 470, 503, 537, 594, 615, 635, 649, 712, 725, 748, 798, 819, 838, 846, 857, 863, 894, 929, 972, 981, 998, 1010, 1011, 1017, 1038, 1064, 1111, 1127, 1133, 1181, 1202, 1224, 1245, 1249, 1277, 1309, 1332, 1343, 1368, 1418, 1421, 1440, 1462, 1471, 1486, 1497, 1502, 1558, 1612, 1613, 1634, 1662, 1837, 3040, 3046, 3108, 3132, 3146, 3177, 3178, 3179, 3211, 3218, 3220, 3409
Zero-point energy: 143.3 kcal/mol
Entropy at 298.15 K (vibrations below 60 cm^-1 counted as 60): 514.3 J/(mol K)
Rotational constants (GHz): 0.889, 0.257, 0.204

**Cc1ccc(-c2nccc(N)n2)cc1, C11H11N3**

25
Cc1ccc(-c2nccc(N)n2)cc1
H 1.105 1.763 4.558
C -0.331 -1.187 -0.548
C 0.872 1.427 3.559
C 0.316 0.606 1.072
H -0.361 -1.882 0.278
H 0.041 -1.521 -4.800
H -1.572 -2.023 -4.309
C 0.006 0.144 -0.300
H -0.888 -2.643 -2.013
H 0.297 2.072 -1.177
N 0.648 1.889 1.224
C 0.920 2.275 2.476
C 0.040 1.041 -1.369
H -0.228 1.318 -3.473
N 0.471 -0.851 4.267
N 0.233 -0.306 2.050
C 0.512 0.100 3.286
H 0.369 -0.545 5.217
C -0.588 -0.720 -2.912
C -0.254 0.610 -2.655
C -0.875 -1.187 -4.310
H 1.190 3.315 2.606
H -1.298 -0.385 -4.912
C -0.623 -1.608 -1.837
H -0.002 -1.702 4.019

Vibrational wavenumbers, cm⁻¹: 14, 34, 68, 124, 162, 202, 282, 308, 315, 380, 392, 414, 433, 471, 493, 512, 566, 594, 650, 689, 730, 738, 797, 815, 826, 858, 861, 932, 984, 1000, 1001, 1002, 1008, 1039, 1063, 1068, 1114, 1128, 1156, 1198, 1243, 1262, 1308, 1330, 1338, 1386, 1416, 1430, 1443, 1493, 1496, 1506, 1556, 1610, 1621, 1631, 1658, 1664, 3038, 3104, 3128, 3172, 3173, 3174, 3210, 3217, 3218, 3598, 3724
Zero-point energy: 126.6 kcal/mol
Entropy at 298.15 K (vibrations below 60 cm^-1 counted as 60): 454.0 J/(mol K)
Rotational constants (GHz): 2.070, 0.358, 0.306